## Calculated conformers (isolated molecules, atoms numbered as in the SMILES, hydrogens last, ±0.004 eV)

### CCO[C@H](c1nc(C)[nH]c1NO)[C@@H]1CCCC[C@H]1B(O)O

| conformer | shape | ΔE (eV) |
| --- | --- | --- |
| 1 | C1-C2-O3-C4 176°; C2-O3-C4-C5 -71°; O3-C4-C5-N6 152°; N9-C10-N11-O12 -81°; C10-N11-O12-H33 133°; hydrogen bond N11-H···O20 2.18 Å | 0.000 |
| 2 | C1-C2-O3-C4 69°; C2-O3-C4-C5 -95°; O3-C4-C5-N6 152°; N9-C10-N11-O12 -66°; C10-N11-O12-H33 137°; C4 on C13 axial; B19 on C18 axial; hydrogen bond N11-H···O3 2.19 Å | 0.020 |
| 3 | C1-C2-O3-C4 -64°; C2-O3-C4-C5 -52°; O3-C4-C5-N6 -51°; N9-C10-N11-O12 -61°; C10-N11-O12-H33 -112°; hydrogen bond O20-H···N6 1.87 Å | 0.068 |
| 4 | C1-C2-O3-C4 83°; C2-O3-C4-C5 -145°; O3-C4-C5-N6 151°; N9-C10-N11-O12 -105°; C10-N11-O12-H33 -58°; hydrogen bond N11-H···O21 2.14 Å; hydrogen bond O12-H···O3 1.99 Å | 0.172 |
| 5 | C1-C2-O3-C4 173°; C2-O3-C4-C5 -75°; O3-C4-C5-N6 151°; N9-C10-N11-O12 -71°; C10-N11-O12-H33 136°; hydrogen bond N11-H···O3 2.21 Å | 0.353 |

### CCO[C@H](c1nc(C)[nH]c1NO)[C@@H]1CCCC[C@@H]1B(O)O

| conformer | shape | ΔE (eV) |
| --- | --- | --- |
| 1 | C1-C2-O3-C4 70°; C2-O3-C4-C5 -99°; O3-C4-C5-N6 151°; N9-C10-N11-O12 -78°; C10-N11-O12-H33 133°; C4 on C13 axial; B19 on C18 equatorial; hydrogen bond N11-H···O20 2.11 Å | 0.000 |
| 2 | C1-C2-O3-C4 -81°; C2-O3-C4-C5 -79°; O3-C4-C5-N6 157°; N9-C10-N11-O12 -72°; C10-N11-O12-H33 135°; C4 on C13 equatorial; B19 on C18 axial; hydrogen bond N11-H···O3 2.19 Å | 0.038 |
| 3 | C1-C2-O3-C4 -171°; C2-O3-C4-C5 65°; O3-C4-C5-N6 -137°; N9-C10-N11-O12 -151°; C10-N11-O12-H33 -61°; C4 on C13 equatorial; B19 on C18 axial; hydrogen bond O12-H···O3 1.87 Å | 0.151 |
| 4 | C1-C2-O3-C4 101°; C2-O3-C4-C5 -64°; O3-C4-C5-N6 -64°; N9-C10-N11-O12 -74°; C10-N11-O12-H33 -45°; C4 on C13 axial; B19 on C18 equatorial; hydrogen bond O12-H···O20 1.96 Å | 0.193 |
| 5 | C1-C2-O3-C4 173°; C2-O3-C4-C5 -80°; O3-C4-C5-N6 157°; N9-C10-N11-O12 -68°; C10-N11-O12-H33 -52°; hydrogen bond N11-H···O3 2.23 Å | 0.200 |

### CCON[C@]1(/C(O)=N/O)C[C@]2(C)[C@H](S[C@@H]1S)[C@@]2(NC)NC(C)=O

| conformer | shape | ΔE (eV) |
| --- | --- | --- |
| 1 | C1-C2-O3-N4 -178°; C2-O3-N4-C5 157°; O3-N4-C5-C6 73°; N4-C5-C6-O7 179°; C5-C6-O7-H30 -178°; hydrogen bond O7-H···O9 1.94 Å | 0.000 |
| 2 | C1-C2-O3-N4 -178°; C2-O3-N4-C5 143°; O3-N4-C5-C6 66°; N4-C5-C6-O7 -144°; C5-C6-O7-H30 -20°; hydrogen bond O7-H···N18 1.67 Å | 0.036 |
| 3 | C1-C2-O3-N4 -178°; C2-O3-N4-C5 132°; O3-N4-C5-C6 66°; N4-C5-C6-O7 -83°; C5-C6-O7-H30 173°; hydrogen bond O7-H···O9 1.93 Å | 0.060 |
| 4 | C1-C2-O3-N4 -176°; C2-O3-N4-C5 138°; O3-N4-C5-C6 -53°; N4-C5-C6-O7 -39°; C5-C6-O7-H30 -174°; hydrogen bond O7-H···O9 1.93 Å | 0.107 |
| 5 | C1-C2-O3-N4 176°; C2-O3-N4-C5 -170°; O3-N4-C5-C6 -60°; N4-C5-C6-O7 149°; C5-C6-O7-H30 176°; hydrogen bond O7-H···O9 1.95 Å | 0.121 |

### CCON[C@]1(/C(O)=N/O)C[C@]2(C)[C@@H](S[C@@H]1S)[C@@]2(NC)NC(C)=O

| conformer | shape | ΔE (eV) |
| --- | --- | --- |
| 1 | C1-C2-O3-N4 176°; C2-O3-N4-C5 -120°; O3-N4-C5-C6 69°; N4-C5-C6-O7 -89°; C5-C6-O7-H30 -180°; hydrogen bond O7-H···O9 1.91 Å | 0.000 |
| 2 | C1-C2-O3-N4 178°; C2-O3-N4-C5 -132°; O3-N4-C5-C6 67°; N4-C5-C6-O7 52°; C5-C6-O7-H30 178°; hydrogen bond O7-H···O9 1.91 Å | 0.022 |
| 3 | C1-C2-O3-N4 -176°; C2-O3-N4-C5 -142°; O3-N4-C5-C6 -41°; N4-C5-C6-O7 105°; C5-C6-O7-H30 -176°; hydrogen bond O7-H···O9 1.93 Å | 0.044 |
| 4 | C1-C2-O3-N4 178°; C2-O3-N4-C5 -127°; O3-N4-C5-C6 172°; N4-C5-C6-O7 -86°; C5-C6-O7-H30 175°; hydrogen bond O7-H···O9 1.93 Å | 0.101 |
| 5 | C1-C2-O3-N4 176°; C2-O3-N4-C5 -126°; O3-N4-C5-C6 64°; N4-C5-C6-O7 -103°; C5-C6-O7-H30 178°; hydrogen bond O7-H···O9 1.90 Å | 0.143 |

### CC(=O)O[C@H]1C=C(c2ccco2)C1

| conformer | shape | ΔE (eV) |
| --- | --- | --- |
| 1 | C1-C2-O4-C5 -179°; C2-O4-C5-C6 -174°; C6-C7-C8-C9 -179° | 0.000 |
| 2 | C1-C2-O4-C5 180°; C2-O4-C5-C6 -175°; C6-C7-C8-C9 1° | 0.046 |
| 3 | C1-C2-O4-C5 177°; C2-O4-C5-C6 -52°; C6-C7-C8-C9 178° | 0.130 |

### Nc1ccc([C@H]2NC(=O)[C@H]2c2ccccc2)cc1

| conformer | shape | ΔE (eV) |
| --- | --- | --- |
| 1 | H19-N1-C2-C3 -27°; C4-C5-C6-N7 -35°; C8-C10-C11-C12 168° | 0.000 |
| 2 | H19-N1-C2-C3 -27°; C4-C5-C6-N7 148°; C8-C10-C11-C12 168° | 0.003 |